**Tautomeric equilibria (calculated, gas phase, 298.15 K, ±0.5 kcal/mol)**

tautomer A	tautomer B	ΔH (A to B) (kcal/mol)	ΔG (A to B) (kcal/mol)	B at equilibrium (%)
CCC(O)C(O)=COC(C)=O	CCC(O)C(=O)COC(C)=O	-11.3	-10.6	>99
C=C(O)OCC(=O)C(O)CC	CCC(O)C(=O)COC(C)=O	-28.4	-28.4	>99
C=C(O)OCC(O)C(=O)CC	CCC(O)C(=O)COC(C)=O	-23.2	-24.1	>99
C=C(O)OCC(O)=C(O)CC	CCC(O)C(=O)COC(C)=O	-34.7	-34.8	>99